Electron affinities of radicals, computed (gas phase, 298.15 K, ±0.02 eV)

radical: anion; electron affinity (eV)
COC(=O)[C](C)N=[N+]=[N-]: COC(=O)[C-](C)N=[N+]=[N-]; 1.517
[NH]c1ccc(C2=CC2)cc1: [NH-]c1ccc(C2=CC2)cc1; 1.989
[CH2]C(=O)Nc1nnc(CN)[nH]1: [CH2-]C(=O)Nc1nnc(CN)[nH]1; 2.478
CC(C)(C#N)C[S]: CC(C)(C#N)C[S-]; 2.583
C1=c2ncccc2=N[N]1: c1cnc2c[n-]nc2c1; 3.116
CC(=O)[N]c1nnc(CN)[nH]1: CC(=O)[N-]c1nnc(CN)[nH]1; 3.186
CC(C)(CO)C([NH])=O: CC(C)(CO)C([NH-])=O; 3.325
CC(=O)NC1=NN=C(CN)[N]1: CC(=O)Nc1nnc(CN)[n-]1; 3.326